A relaxed molecule, computed positions (nm). Atoms in no particular order

Positions:
C1 -0.0389 -0.0670 -0.2125
C2 0.0589 0.0804 -0.0338
H3 0.1513 0.1220 0.0065
H4 0.0491 -0.0804 0.1086
H5 -0.2079 -0.1845 -0.1462
C6 0.1044 0.1331 0.2858
C7 -0.1145 -0.1453 -0.1058
H8 -0.1026 0.0136 -0.2499
C9 -0.1435 -0.0589 0.0166
H10 -0.0041 0.1647 -0.0635
S11 -0.0591 0.1007 0.2180
C12 0.0891 -0.0069 -0.1553
H13 0.1564 0.0397 0.3067
H14 0.1412 0.0515 -0.2312
H15 -0.0545 -0.2316 -0.0754
H16 -0.2107 0.0228 -0.0114
H17 0.1643 0.1948 0.2193
H18 0.1565 -0.0878 -0.1257
H19 -0.1942 -0.1171 0.0937
C20 -0.0151 0.0009 0.0733
H21 0.0897 0.1867 0.3794
H22 -0.0160 -0.1314 -0.2975

Bonds of each atom but hydrogen, with their lengths:
C1: C7 0.1524, H8 0.1093, C12 0.1525, H22 0.1091
C2: H3 0.1091, H10 0.1094, C12 0.1526, C20 0.1525
C6: S11 0.1799, H13 0.1089, H17 0.1087, H21 0.1089
C7: C1 0.1524, H5 0.1091, C9 0.1526, H15 0.1094
C9: C7 0.1526, H16 0.1094, H19 0.1091, C20 0.1526
S11: C6 0.1799, C20 0.1812
C12: C1 0.1525, C2 0.1526, H14 0.1090, H18 0.1094
C20: C2 0.1525, H4 0.1094, C9 0.1526, S11 0.1812

SMILES: CSC1CCCCC1

Atoms in the order of the SMILES: C6, S11, C20, C9, C7, C1, C12, C2